Bond dissociation enthalpy by substituent, computed (gas phase, 298.15 K, from a machine-learned potential, ±2 kJ/mol):

substituent: molecule | product | bond dissociation enthalpy (kJ/mol)
- benzyl: CCNc1cccc(Cc2ccccc2)c1 | CC[N]c1cccc(Cc2ccccc2)c1 + [H] | 370.1
- hydroxy: CCNc1cccc(O)c1 | CC[N]c1cccc(O)c1 + [H] | 370.9
- hydroxymethyl: CCNc1cccc(CO)c1 | CC[N]c1cccc(CO)c1 + [H] | 371.4
- mercapto: CCNc1cccc(S)c1 | CC[N]c1cccc(S)c1 + [H] | 372.2
- acetyl: CCNc1cccc(C(C)=O)c1 | CC[N]c1cccc(C(C)=O)c1 + [H] | 372.8
- chloro: CCNc1cccc(Cl)c1 | CC[N]c1cccc(Cl)c1 + [H] | 373.0
- carboxy: CCNc1cccc(C(=O)O)c1 | CC[N]c1cccc(C(=O)O)c1 + [H] | 374.5
- formyl: CCNc1cccc(C=O)c1 | CC[N]c1cccc(C=O)c1 + [H] | 375.1

- 2-thienyl: Clc1ccc([SiH2]Cc2cccs2)cc1 | [SiH2]c1ccc(Cl)cc1 + [CH2]c1cccs1 | 307.3
- chloro: ClC[SiH2]c1ccc(Cl)cc1 | [CH2]Cl + [SiH2]c1ccc(Cl)cc1 | 348.4
- cyclopropyl: Clc1ccc([SiH2]CC2CC2)cc1 | [SiH2]c1ccc(Cl)cc1 + [CH2]C1CC1 | 348.6
- carbamoyl: NC(=O)C[SiH2]c1ccc(Cl)cc1 | [CH2]C(N)=O + [SiH2]c1ccc(Cl)cc1 | 357.1
- 2-oxopropyl: CC(=O)CC[SiH2]c1ccc(Cl)cc1 | [CH2]CC(C)=O + [SiH2]c1ccc(Cl)cc1 | 365.1
- H: C[SiH2]c1ccc(Cl)cc1 | [CH3] + [SiH2]c1ccc(Cl)cc1 | 370.2